Calculated tautomeric equilibria (isolated molecules, 298.15 K, ±2 kJ/mol)

tautomer A	tautomer B	ΔH (A to B) (kJ/mol)	ΔG (A to B) (kJ/mol)	B at equilibrium (%)
O=[N+]([O-])c1ccc(-c2ccc[nH]c2=S)cc1	O=[N+]([O-])c1ccc(-c2cccnc2S)cc1	-11.6	-11.9	>99
O=c1[nH]cccc1[N+](=O)[O-]	O=[N+]([O-])c1cccnc1O	-20.3	-17.4	>99